**Calculated reaction energies (gas phase, 298.15 K, machine-learned potential, ±0.8 kcal/mol)**

reaction	type	ΔH (kcal/mol)	ΔG (kcal/mol)	log10 K
C=C(C=Cc1ccc(F)cc1)C(N)=O + C=CC=C = NC(=O)C1(C=Cc2ccc(F)cc2)CC=CCC1	Diels-Alder reaction with 1,3-butadiene	-36.5	-21.3	15.6
C=C(C=Cc1ccc(F)cc1)C(N)=O + O[N+](=O)[O-] = C=C(C=Cc1ccc(F)c([N+](=O)[O-])c1)C(N)=O + O	nitration of the aromatic ring with nitric acid	-23.5	-21.9	16.1
CC(=O)OCC(C)CS + ClCl = CC(CS)COC(=O)CCl + Cl	chlorination of a saturated carbon	-23.3	-22.2	16.2
CC(=O)OCC(C)CS + O = CC(=O)O + CC(CO)CS	hydrolysis of the C(=O)-O bond	4.3	3.0	-2.2
C=CC(NC=CF)OC(C)=O + Br = C=CC(NCC(F)Br)OC(C)=O	addition of hydrogen bromide to the C=C bond	-13.3	-2.4	1.8
C=CC(NC=CF)OC(C)=O + C=CC=C = C=CC(NC1CC=CCC1F)OC(C)=O	Diels-Alder reaction with 1,3-butadiene	-41.0	-25.9	19.0
Cc1ccc(C2C=CC=CC=C2)cc1 + O[N+](=O)[O-] = Cc1ccc(C2C=CC=CC=C2)c([N+](=O)[O-])c1 + O	nitration of the aromatic ring with nitric acid	-29.0	-27.1	19.8
Cc1ccc(C2C=CC=CC=C2)cc1 + BrBr = Cc1ccc(C2C=CC(Br)C(Br)C=C2)cc1	addition of bromine to the C=C bond	-20.8	-9.1	6.7